Distorted molecules, calculated positions (Å) and forces (eV/Å, ±0.009). Atoms in the order of the SMILES, hydrogens last

# O=CN1C=CCC1

Energy above the relaxed shape: 8.235 eV

{"atoms": ["O", "C", "N", "C", "C", "C", "C", "H", "H", "H", "H", "H", "H", "H"],
 "positions": [[-0.944, 2.894, -0.619], [-0.946, 1.888, 0.629], [-0.385, 0.544, 0.296], [-0.477, -0.48, 1.228], [0.393, -1.392, 0.686], [0.627, -1.251, -0.689], [0.106, 0.332, -1.06], [-1.204, 2.032, 1.403], [-0.841, -0.265, 2.336], [0.368, -2.559, 1.339], [1.655, -1.449, -0.847], [0.198, -1.968, -1.484], [-0.461, 0.426, -1.826], [1.192, 0.934, -1.165]],
 "forces": [[-0.105, -5.163, 7.028], [8.4, -3.231, -26.915], [-4.811, 8.381, 1.051], [2.473, -0.054, 0.659], [-3.641, -5.725, 6.275], [-0.384, 0.741, -5.074], [9.089, -2.621, 7.187], [-6.273, 3.8, 18.248], [0.773, -0.63, -2.824], [0.61, 3.575, -2.292], [1.372, 0.574, -0.56], [-0.149, 0.707, 1.743], [-4.088, 0.773, -4.55], [-3.263, -1.127, 0.023]]}

# CS[C@H](Cl)CN(C)C

Energy above the relaxed shape: 0.141 eV

{"atoms": ["C", "S", "C", "Cl", "C", "N", "C", "C", "H", "H", "H", "H", "H", "H", "H", "H", "H", "H", "H", "H"],
 "positions": [[0.819, -1.923, -1.622], [2.056, -1.055, -0.651], [1.172, -0.848, 0.887], [1.08, -2.375, 1.85], [-0.261, -0.338, 0.768], [-0.409, 0.802, -0.111], [0.32, 1.959, 0.376], [-1.82, 1.12, -0.253], [0.474, -2.808, -1.09], [-0.01, -1.261, -1.859], [1.312, -2.235, -2.54], [1.789, -0.182, 1.483], [-0.88, -1.15, 0.386], [-0.615, -0.12, 1.791], [1.39, 1.758, 0.374], [0.14, 2.801, -0.289], [0.037, 2.224, 1.312], [-2.286, 1.398, 0.704], [-1.935, 1.953, -0.945], [-2.352, 0.26, -0.655]],
 "forces": [[0.004, -0.019, -0.013], [-0.004, -0.004, 0.005], [0.015, 0.013, -0.01], [0.002, -0.003, 0.009], [-0.038, 0.001, 0.05], [-0.039, -0.095, -0.152], [0.999, -0.747, -2.971], [0.038, 0.012, 0.028], [0.006, 0.004, -0.005], [0.004, -0.001, -0.001], [-0.01, 0.014, 0.016], [-0.005, -0.005, -0.006], [0.001, 0.007, 0.004], [0.012, -0.026, -0.016], [0.008, -0.011, -0.08], [0.033, -0.025, -0.072], [-0.99, 0.895, 3.218], [-0.023, 0.006, 0.002], [0.001, -0.005, -0.003], [-0.012, -0.013, -0.006]]}